## Heats of reaction, calculated (gas phase, 298.15 K, ±3 kJ/mol)

{"reaction": "NC(=O)C(N)C(=O)NCOC(F)(F)F + water (O) ⇌ ammonia (N) + NC(C(=O)O)C(=O)NCOC(F)(F)F", "type": "hydrolysis of the C(=O)-N bond", "delta_h_kj_per_mol": 21, "delta_g_kj_per_mol": 22}
{"reaction": "NC(=O)C(N)C(=O)NCOC(F)(F)F + chlorine (ClCl) ⇌ NC(=O)C(N)C(=O)NC(Cl)OC(F)(F)F + hydrogen chloride (Cl)", "type": "chlorination of a saturated carbon", "delta_h_kj_per_mol": -109, "delta_g_kj_per_mol": -107}
{"reaction": "NC(=O)C(N)C(=O)NCOC(F)(F)F + water (O) ⇌ NC(=O)C(N)C(=O)O + NCOC(F)(F)F", "type": "hydrolysis of the C(=O)-N bond", "delta_h_kj_per_mol": 18, "delta_g_kj_per_mol": 10}
{"reaction": "NC(=O)C(N)C(=O)NCOC(F)(F)F + methane (C) ⇌ CC(N)C(N)=O + O=CNCOC(F)(F)F", "type": "exchange of groups with methane", "delta_h_kj_per_mol": 61, "delta_g_kj_per_mol": 45}